Calculated electron affinities of radicals (gas phase, 298.15 K, ±0.02 eV):

radical	anion	electron affinity (eV)
CO[CH]C(=O)C=CCF	CO[CH-]C(=O)C=CCF	1.849
[NH]c1ccncn1	[NH-]c1ccncn1	2.660